**Bond lengths and angles of CP(C)[C@H]1CCC[C@H]2CCNC[C@@H]2C1, computed (isolated molecules, atoms numbered as in the SMILES, hydrogens last)**

bond	length (Å)
C1-P2	1.840
P2-C3	1.840
P2-C4	1.856
C4-C5	1.531
C5-C6	1.523
C6-C7	1.521
C7-C8	1.534
C8-C9	1.537
C9-C10	1.515
C10-N11	1.455
N11-C12	1.452
C12-C13	1.531
C13-C14	1.543
C14-C4	1.529
C13-C8	1.538

angle	value (degrees)
C1-P2-C3	97.7
C1-P2-C4	99.5
C3-P2-C4	100.6
P2-C4-C5	109.4
P2-C4-C14	109.0
C5-C4-C14	114.1
C4-C5-C6	112.2
C5-C6-C7	114.9
C6-C7-C8	118.9
C7-C8-C9	105.9
C7-C8-C13	112.9
C9-C8-C13	110.7
C8-C9-C10	114.3
C9-C10-N11	108.2